Deprotonation enthalpies (calculated, gas phase, 298.15 K, ±0.4 kcal/mol)

CC(C)(C)C[N+](=O)[O-]:

ion formed	atom	deprotonation enthalpy (kcal/mol)
CC(C)(C)[CH-][N+](=O)[O-]	C	356.0

CC(C)C[N+](=O)[O-]:

ion formed	atom	deprotonation enthalpy (kcal/mol)
CC(C)[CH-][N+](=O)[O-]	C	356.2

CS(=O)(=O)C[N+](=O)[O-]:

ion formed	atom	deprotonation enthalpy (kcal/mol)
CS(=O)(=O)[CH-][N+](=O)[O-]	C	329.2
[CH2-]S(=O)(=O)C[N+](=O)[O-]	C	350.4

nitromethane (C[N+](=O)[O-]):

ion formed	atom	deprotonation enthalpy (kcal/mol)
[CH2-][N+](=O)[O-]	C	357.3

O=[N+]([O-])CB(O)O:

ion formed	atom	deprotonation enthalpy (kcal/mol)
O=[N+]([O-])[CH-]B(O)O	C	335.0
O=[N+]([O-])CB([O-])O	O	344.2

O=[N+]([O-])CBr:

ion formed	atom	deprotonation enthalpy (kcal/mol)
O=[N+]([O-])[CH-]Br	C	345.5

O=[N+]([O-])CC(F)(F)F:

ion formed	atom	deprotonation enthalpy (kcal/mol)
O=[N+]([O-])[CH-]C(F)(F)F	C	337.7

O=[N+]([O-])CC1CC1:

ion formed	atom	deprotonation enthalpy (kcal/mol)
O=[N+]([O-])[CH-]C1CC1	C	355.9